Vibrations of OCCC/C(O)=C\c1ccccc1, C11H14O2 (computed, gas phase, harmonic)

Frequencies (harmonic, cm-1): 36, 62, 92, 107, 170, 184, 213, 291, 311, 357, 365, 372, 415, 478, 505, 523, 623, 632, 644, 652, 710, 753, 779, 825, 854, 859, 873, 911, 928, 970, 986, 1000, 1018, 1047, 1051, 1091, 1100, 1112, 1163, 1171, 1199, 1204, 1249, 1250, 1294, 1308, 1324, 1328, 1355, 1376, 1392, 1451, 1460, 1481, 1484, 1501, 1531, 1534, 1621, 1650, 1734, 3031, 3045, 3046, 3077, 3097, 3116, 3162, 3174, 3180, 3191, 3201, 3208, 3690, 3851
Zero-point energy: 604.3 kJ/mol
Entropy at 298.15 K (vibrations below 60 cm^-1 counted as 60): 456.0 J/(mol K)
Rotational constants (GHz): 2.024, 0.383, 0.335